Computed enthalpies of isomers (isolated molecules, 298.15 K)

C6H3BrS (±0.4 kcal/mol):

{"isomer": "C#Cc1cscc1Br", "enthalpy_above_the_lowest_of_these_kcal_per_mol": 0.0}
{"isomer": "C#Cc1ccc(Br)s1", "enthalpy_above_the_lowest_of_these_kcal_per_mol": 1.9}

C8H10N8O2 (±0.3 kcal/mol):

{"isomer": "NC(=O)c1[nH]ncc1OCC/N=C/n1cnnn1", "enthalpy_above_the_lowest_of_these_kcal_per_mol": 0.0}
{"isomer": "NC(=O)c1[nH]ncc1OCC/N=C\\n1cnnn1", "enthalpy_above_the_lowest_of_these_kcal_per_mol": 3.9}

C14H19NOS (±0.7 kcal/mol):

{"isomer": "CC(=O)N[C@@H]1CCC[C@H](Sc2ccccc2)C1", "enthalpy_above_the_lowest_of_these_kcal_per_mol": 0.0}
{"isomer": "O=C(NCCc1ccccc1)C1CCSCC1", "enthalpy_above_the_lowest_of_these_kcal_per_mol": 2.2}
{"isomer": "O[C@@H](c1ccncc1)[C@]12CCCC[C@H]1CCS2", "enthalpy_above_the_lowest_of_these_kcal_per_mol": 13.7}
{"isomer": "c1cc2c(cc1O[C@@H]1CCCCCS1)NCC2", "enthalpy_above_the_lowest_of_these_kcal_per_mol": 27.7}
{"isomer": "c1ccc(CS[C@@H]2CC[C@H]3OCNC[C@H]32)cc1", "enthalpy_above_the_lowest_of_these_kcal_per_mol": 27.7}

C10H19N (±0.5 kcal/mol):

{"isomer": "C1CC[C@@H]2CCNCC[C@H]2C1", "enthalpy_above_the_lowest_of_these_kcal_per_mol": 0.0}
{"isomer": "C1CC[C@@H]2CCNC[C@H]2CC1", "enthalpy_above_the_lowest_of_these_kcal_per_mol": 0.2}
{"isomer": "C[C@@H]1C[C@@H]2CCC[C@H]2CCN1", "enthalpy_above_the_lowest_of_these_kcal_per_mol": 0.6}
{"isomer": "C[C@@H]1CCC[C@@H]2CNC[C@@H]2C1", "enthalpy_above_the_lowest_of_these_kcal_per_mol": 1.6}
{"isomer": "C1CNCC[C@@H]2CCC[C@H]2C1", "enthalpy_above_the_lowest_of_these_kcal_per_mol": 6.2}
{"isomer": "C1CC[C@@H]2CCC[C@H]2CNC1", "enthalpy_above_the_lowest_of_these_kcal_per_mol": 6.3}
{"isomer": "C1CCN[C@@H]2CCC[C@H]2CC1", "enthalpy_above_the_lowest_of_these_kcal_per_mol": 6.4}
{"isomer": "C1CCC[C@@H]2CNC[C@H]2CC1", "enthalpy_above_the_lowest_of_these_kcal_per_mol": 7.3}
{"isomer": "CC[C@@]12CC[C@@H](N)C[C@@H]1CC2", "enthalpy_above_the_lowest_of_these_kcal_per_mol": 9.6}
{"isomer": "C=C[C@@H]1CCCC[C@@H](CN)C1", "enthalpy_above_the_lowest_of_these_kcal_per_mol": 15.2}
{"isomer": "CC(C)[C@@H]1CCC[C@@H]2N[C@@H]2C1", "enthalpy_above_the_lowest_of_these_kcal_per_mol": 18.9}
{"isomer": "CC(C)(C)N1CC[C@@H]2CC[C@@H]21", "enthalpy_above_the_lowest_of_these_kcal_per_mol": 21.4}